Calculated heats of reaction (isolated molecules, 298.15 K, ±3 kJ/mol)

reaction: heat of reaction (kJ/mol)
CC(=O)Nc1cccc(Br)c1 + O[N+](=O)[O-] → CC(=O)Nc1ccc([N+](=O)[O-])c(Br)c1 + O: -99
CC(=O)Nc1cccc(Br)c1 + ClCl → O=C(CCl)Nc1cccc(Br)c1 + Cl: -112
CC(=O)Nc1cccc(Br)c1 + O → CC(=O)O + Nc1cccc(Br)c1: 4
CC(=O)Nc1cccc(Br)c1 + C → CC + O=CNc1cccc(Br)c1: 37
C#Cc1ccc(C(C)C)nc1 + [H][H] → C=Cc1ccc(C(C)C)nc1: -172
C#Cc1ccc(C(C)C)nc1 + ClCl → C#Cc1cnc(C(C)C)cc1Cl + Cl: -120
C#Cc1ccc(C(C)C)nc1 + ClCl → C#Cc1cnc(C(C)C)c(Cl)c1 + Cl: -116
C#Cc1ccc(C(C)C)nc1 + ClCl → C#Cc1ccc(C(C)CCl)nc1 + Cl: -122
CC(=O)Nc1ccc2nc(C(N)=O)[nH]c2c1 + O[N+](=O)[O-] → CC(=O)Nc1ccc2nc(C(N)=O)[nH]c2c1[N+](=O)[O-] + O: -129
CC(=O)Nc1ccc2nc(C(N)=O)[nH]c2c1 + C → CC(=O)Nc1ccc2nc(C)[nH]c2c1 + NC=O: 46
CC(=O)Nc1ccc2nc(C(N)=O)[nH]c2c1 + C → CC + NC(=O)c1nc2ccc(NC=O)cc2[nH]1: 36
CC(=O)Nc1ccc2nc(C(N)=O)[nH]c2c1 + ClCl → CC(=O)Nc1ccc2nc(C(N)=O)[nH]c2c1Cl + Cl: -119
OB(O)C1COOC1 + ClCl → OB(O)C1COOC1Cl + Cl: -146
OB(O)C1COOC1 + ClCl → OB(O)C1(Cl)COOC1 + Cl: -132
C=C(C)CPCC(C)=O + Br → CC(=O)CPCC(C)(C)Br: -70
C=C(C)CPCC(C)=O + Br → CC(=O)CPCC(C)CBr: -54
C=C(C)CPCC(C)=O + ClCl → C=C(C)CPC(Cl)C(C)=O + Cl: -107
C=C(C)CPCC(C)=O + BrBr → CC(=O)CPCC(C)(Br)CBr: -115
O=CCCC(F)F + C → CC(F)F + CCC=O: 8
O=CCCC(F)F + C → C=O + CCCC(F)F: 46
O=CCCC(F)F + OO → O=C(O)CCC(F)F + O: -369
O=CCCC(F)F + ClCl → O=CCC(Cl)C(F)F + Cl: -109
NCc1nsc(F)n1 + ClCl → NC(Cl)c1nsc(F)n1 + Cl: -135
O=C(O)C(NC1CCC1)C1CO1 + O → O=C(O)C(NC1CCC1)C(O)CO: -107
O=C(O)C(NC1CCC1)C1CO1 + CN → CNC(=O)C(NC1CCC1)C1CO1 + O: -35
O=C(O)C(NC1CCC1)C1CO1 + ClCl → O=C(O)C(NC1CC(Cl)C1)C1CO1 + Cl: -121
O=C(O)C(NC1CCC1)C1CO1 + [H][H] → CCC(C)NC(C(=O)O)C1CO1: -142
CN(C)N1CCN(C#N)CC1 + ClCl → CN(CCl)N1CCN(C#N)CC1 + Cl: -141
CN(C)N1CCN(C#N)CC1 + O → CN(C)N1CCN(C(N)=O)CC1: -122
CN(C)N1CCN(C#N)CC1 + ClCl → CN(C)N1CCN(C#N)CC1Cl + Cl: -138
CCN1CCOC(C(F)(F)F)C1 + ClCl → CCN1CCOC(Cl)(C(F)(F)F)C1 + Cl: -122
CCN1CCOC(C(F)(F)F)C1 + C → CC + CN1CCOC(C(F)(F)F)C1: 15
CCN1CCOC(C(F)(F)F)C1 + ClCl → FC(F)(F)C1CN(CCCl)CCO1 + Cl: -115
CCN1CCOC(C(F)(F)F)C1 + C → CCN1CCOC(C)C1 + FC(F)F: 19
CC(=O)NC1CCCC1NC(C)=O + C → CC + CC(=O)NC1CCCC1NC=O: 38
CC(=O)NC1CCCC1NC(C)=O + ClCl → CC(=O)NC1CCC(Cl)C1NC(C)=O + Cl: -132
CC(=O)NC1CCCC1NC(C)=O + ClCl → CC(=O)NC1CCCC1(Cl)NC(C)=O + Cl: -139
CC(=O)NC1CCCC1NC(C)=O + O → CC(=O)NC1CCCC1N + CC(=O)O: 32